**Calculated bond dissociation enthalpy by substituent (gas phase, 298.15 K, ±0.5 kcal/mol)**

substituent: molecule, product, bond dissociation enthalpy (kcal/mol)
carbamoyl: NC(=O)N1CCC(F)CC1=O, NC(=O)N1CCC(F)[CH]C1=O + [H], 94.9
formyl: O=CN1CCC(F)CC1=O, O=CN1CCC(F)[CH]C1=O + [H], 95.1
ethynyl: C#CN1CCC(F)CC1=O, C#CN1CCC(F)[CH]C1=O + [H], 95.6
mercapto: O=C1CC(F)CCN1S, O=C1[CH]C(F)CCN1S + [H], 95.7
tert-butyl: CC(C)(C)N1CCC(F)CC1=O, CC(C)(C)N1CCC(F)[CH]C1=O + [H], 95.7
carboxy: O=C(O)N1CCC(F)CC1=O, O=C(O)N1CCC(F)[CH]C1=O + [H], 95.7
hydroxy: O=C1CC(F)CCN1O, O=C1[CH]C(F)CCN1O + [H], 96.2
aminomethyl: NCN1CCC(F)CC1=O, NCN1CCC(F)[CH]C1=O + [H], 96.2
amino: NN1CCC(F)CC1=O, NN1CCC(F)[CH]C1=O + [H], 96.4
methoxy: CON1CCC(F)CC1=O, CON1CCC(F)[CH]C1=O + [H], 96.7
chloro: O=C1CC(F)CCN1Cl, O=C1[CH]C(F)CCN1Cl + [H], 96.7
fluoro: O=C1CC(F)CCN1F, O=C1[CH]C(F)CCN1F + [H], 97.3

2-thienyl: O=NC(C[SiH3])c1cccs1, [N]=O + [SiH3]C[CH]c1cccs1, 23.4
4-pyridyl: O=NC(C[SiH3])c1ccncc1, [N]=O + [SiH3]C[CH]c1ccncc1, 26.0
4-aminophenyl: Nc1ccc(C(C[SiH3])N=O)cc1, Nc1ccc([CH]C[SiH3])cc1 + [N]=O, 26.8
mercapto: O=NC(S)C[SiH3], [N]=O + [SiH3]C[CH]S, 33.0
chloromethyl: O=NC(C[SiH3])CCl, [N]=O + [SiH3]C[CH]CCl, 35.8
methyl: CC(C[SiH3])N=O, C[CH]C[SiH3] + [N]=O, 38.4
H: O=NCC[SiH3], [N]=O + [CH2]C[SiH3], 38.5
hydroxy: O=NC(O)C[SiH3], [N]=O + O[CH]C[SiH3], 40.7

ethyl: CCCC(C)COC, CCCC(C)[CH]OC + [H], 95.1
isopropyl: COCC(C)CC(C)C, CO[CH]C(C)CC(C)C + [H], 95.3
methylthio: COCC(C)CSC, CO[CH]C(C)CSC + [H], 95.3
tert-butyl: COCC(C)CC(C)(C)C, CO[CH]C(C)CC(C)(C)C + [H], 95.3
fluoro: COCC(C)CF, CO[CH]C(C)CF + [H], 95.4
mercapto: COCC(C)CS, CO[CH]C(C)CS + [H], 95.4
chloro: COCC(C)CCl, CO[CH]C(C)CCl + [H], 95.6
cyclopropyl: COCC(C)CC1CC1, CO[CH]C(C)CC1CC1 + [H], 95.6
acetyl: COCC(C)CC(C)=O, CO[CH]C(C)CC(C)=O + [H], 95.7
methoxycarbonyl: COCC(C)CC(=O)OC, CO[CH]C(C)CC(=O)OC + [H], 95.8
hydroxymethyl: COCC(C)CCO, CO[CH]C(C)CCO + [H], 95.8
carbamoyl: COCC(C)CC(N)=O, CO[CH]C(C)CC(N)=O + [H], 96.2